## Electron affinities of radicals (computed, gas phase, 298.15 K, ±2 kJ/mol)

radical: anion, electron affinity (kJ/mol)
[CH2]C(=O)c1cccc(NCC(=O)O)c1: [CH2-]C(=O)c1cccc(NCC(=O)O)c1, 222
CC(=O)c1cccc([N]CC(=O)O)c1: CC(=O)c1cccc([N-]CC(=O)O)c1, 264
CC(=O)c1cccc(N[CH]C(=O)O)c1: CC(=O)c1cccc(N[CH-]C(=O)O)c1, 160
COC(=O)[CH]NC(=O)c1cccc([N+](=O)[O-])c1: COC(=O)[CH-]NC(=O)c1cccc([N+](=O)[O-])c1, 203
COC(=O)C[N]C(=O)c1cccc([N+](=O)[O-])c1: COC(=O)C[N-]C(=O)c1cccc([N+](=O)[O-])c1, 345